## Reaction enthalpies from bond strengths, calculated (gas phase, 298.15 K, bond dissociation enthalpies in kJ/mol, from a machine-learned potential, ±2 kJ/mol)

CC(CCC(C)(C)C)C(F)(F)F + hydrogen peroxide (OO) -> methanol (CO) + CC(C)(C)CCC(O)C(F)(F)F
Broken: C-C in CC(CCC(C)(C)C)C(F)(F)F 380.6, O-O in hydrogen peroxide (OO) 209.5
Formed: C-O in methanol (CO) 384.1, C-O in CC(C)(C)CCC(O)C(F)(F)F 401.3
ΔH = 590.1 - 785.4 = -195.3 kJ/mol

C#CCCC(=O)CC(=O)O + hydrogen ([H][H]) -> O=CCC(=O)O + ethylacetylene (C#CCC)
Broken: C-C in C#CCCC(=O)CC(=O)O 360.1, H-H in hydrogen ([H][H]) 435.4
Formed: C-H in O=CCC(=O)O 377.2, C-H in ethylacetylene (C#CCC) 428.2
ΔH = 795.5 - 805.4 = -9.9 kJ/mol